Bonds broken and formed, calculated (gas phase, 298.15 K, bond dissociation enthalpies in kcal/mol, from a machine-learned potential, ±0.5 kcal/mol):

CCN1CC1c1cccs1 + chloromethane (CCl) → CN1CC1c1cccs1 + chloroethane (CCCl); broken N-C in CCN1CC1c1cccs1 80.8, C-Cl in chloromethane (CCl) 83.6; formed N-C in CN1CC1c1cccs1 79.3, C-Cl in chloroethane (CCCl) 84.7; ΔH 164.4 - 164.0 = 0.4 kcal/mol

CN(C)N1CC1Cl + hydrogen chloride (Cl) → chlorine (ClCl) + CN(C)N1CC1; broken Cl-C in CN(C)N1CC1Cl 89.8, Cl-H in hydrogen chloride (Cl) 103.0; formed Cl-Cl in chlorine (ClCl) 57.8, C-H in CN(C)N1CC1 105.8; ΔH 192.8 - 163.6 = 29.2 kcal/mol